Computed conformers (gas phase, atoms numbered as in the SMILES, hydrogens last, ±0.4 kJ/mol):

CCC#CCCCl

conformer: shape, relative energy (kJ/mol)
1: C4-C5-C6-Cl7 180°, 0.00
2: C4-C5-C6-Cl7 -180°, 0.03
3: C4-C5-C6-Cl7 -66°, 3.61
4: C4-C5-C6-Cl7 -66°, 3.90

CCc1nncnc1OCn1cnnc1N

1: C1-C2-C3-N4 -100°; N7-C8-O9-C10 -1°; C8-O9-C10-N11 -78°; O9-C10-N11-C12 -74°; N14-C15-N16-H26 132°; hydrogen bond N16-H···N7 2.19 Å, 0.00
2: C1-C2-C3-N4 -1°; N7-C8-O9-C10 -3°; C8-O9-C10-N11 -78°; O9-C10-N11-C12 -73°; N14-C15-N16-H26 6°; hydrogen bond N16-H···N7 2.19 Å, 0.44
3: C1-C2-C3-N4 -99°; N7-C8-O9-C10 5°; C8-O9-C10-N11 78°; O9-C10-N11-C12 -108°; N14-C15-N16-H26 126°, 3.51
4: C1-C2-C3-N4 -101°; N7-C8-O9-C10 -5°; C8-O9-C10-N11 -77°; O9-C10-N11-C12 109°; N14-C15-N16-H26 -3°, 4.49